Conformers, calculated (isolated molecules, atoms numbered as in the SMILES, hydrogens last, from a machine-learned potential, ±0.4 kJ/mol):

Cc1cncnc1C(=O)N[C@@]1(Br)CCS1:

conformer: shape | relative energy (kJ/mol)
1: N6-C7-C8-O9 -177°; C7-C8-N10-C11 -173°; C8-N10-C11-Br12 81° | 0.0
2: N6-C7-C8-O9 179°; C7-C8-N10-C11 175°; C8-N10-C11-Br12 -75° | 1.2
3: N6-C7-C8-O9 177°; C7-C8-N10-C11 175°; C8-N10-C11-Br12 -70° | 2.9
4: N6-C7-C8-O9 179°; C7-C8-N10-C11 -174°; C8-N10-C11-Br12 -175° | 6.1
5: N6-C7-C8-O9 -178°; C7-C8-N10-C11 -175°; C8-N10-C11-Br12 72° | 6.4

Fc1ccc(/C=C/C=N/C(F)(F)F)cc1:

1: C4-C5-C6-C7 -6°; C6-C7-C8-N9 -180°; C8-N9-C10-F11 -121° | 0.0
2: C4-C5-C6-C7 -168°; C6-C7-C8-N9 7°; C8-N9-C10-F11 6° | 10.4

Fc1ccc(/C=C/C=N\C(F)(F)F)cc1:

1: C4-C5-C6-C7 1°; C6-C7-C8-N9 -180°; C8-N9-C10-F11 61° | 0.0
2: C4-C5-C6-C7 -170°; C6-C7-C8-N9 33°; C8-N9-C10-F11 42° | 25.4

Fc1ccc(/C=C\C=N/C(F)(F)F)cc1:

1: C4-C5-C6-C7 40°; C6-C7-C8-N9 -169°; C8-N9-C10-F11 56° | 0.0
2: C4-C5-C6-C7 90°; C6-C7-C8-N9 180°; C8-N9-C10-F11 180° | 8.1

Fc1ccc(/C=C\C=N\C(F)(F)F)cc1:

1: C4-C5-C6-C7 141°; C6-C7-C8-N9 175°; C8-N9-C10-F11 -120° | 0.0
2: C4-C5-C6-C7 90°; C6-C7-C8-N9 -179°; C8-N9-C10-F11 179° | 11.6
3: C4-C5-C6-C7 7°; C6-C7-C8-N9 -9°; C8-N9-C10-F11 123° | 16.6

N[C@@H]1CC[C@@H]2CC[C@@H]2[C@@H]1Sc1nccnn1:

1: H17-N1-C2-C3 -64°; C8-C9-S10-C11 155°; C9-S10-C11-N12 179°; N1 on C2 axial; C6 on C5 axial; C7 on C8 axial; S10 on C9 equatorial | 0.0
2: H17-N1-C2-C3 180°; C8-C9-S10-C11 155°; C9-S10-C11-N12 -5°; N1 on C2 axial; C6 on C5 axial; C7 on C8 axial; S10 on C9 equatorial | 3.1
3: H17-N1-C2-C3 50°; C8-C9-S10-C11 76°; C9-S10-C11-N12 -179° | 6.1
4: H17-N1-C2-C3 -173°; C8-C9-S10-C11 79°; C9-S10-C11-N12 2° | 6.8
5: H17-N1-C2-C3 179°; C8-C9-S10-C11 156°; C9-S10-C11-N12 -4° | 8.8